Bond strengths of Cc1ccc(SC2Sc3nn[nH]c3C2N)c(F)c1, calculated (gas phase, 298.15 K, machine-learned potential, ±0.03 eV)

bond	radicals formed	bond dissociation enthalpy (eV)
C-F	Cc1c[c]c(SC2Sc3nn[nH]c3C2N)cc1 + [F]	5.480
C-H	Cc1[c]c(F)c(SC2Sc3nn[nH]c3C2N)cc1 + [H]	4.988
C-H	Cc1[c]cc(SC2Sc3nn[nH]c3C2N)c(F)c1 + [H]	4.927
C-H	Cc1c[c]c(SC2Sc3nn[nH]c3C2N)c(F)c1 + [H]	4.926
C-C	[CH3] + NC1c2[nH]nnc2SC1Sc1cc[c]cc1F	4.550
N-H	Cc1ccc(SC2Sc3nn[nH]c3C2[NH])c(F)c1 + [H]	4.497
N-H	Cc1ccc(SC2SC3=C([N]N=N3)C2N)c(F)c1 + [H]	4.091
C-H	[CH2]c1ccc(SC2Sc3nn[nH]c3C2N)c(F)c1 + [H]	3.897
C-S	Cc1cc[c]c(F)c1 + NC1c2[nH]nnc2SC1[S]	3.840
C-H	Cc1ccc(S[C]2Sc3nn[nH]c3C2N)c(F)c1 + [H]	3.832
C-H	Cc1ccc(SC2Sc3nn[nH]c3[C]2N)c(F)c1 + [H]	3.420
C-N	Cc1ccc(SC2[CH]c3[nH]nnc3S2)c(F)c1 + [NH2]	3.101
C-S	Cc1ccc([S])c(F)c1 + NC1[CH]Sc2nn[nH]c21	2.639